**Conformers, computed (gas phase, atoms numbered as in the SMILES, hydrogens last, ±0.1 kcal/mol)**

C1CC[C@@H]2NCCC[C@]23CCO[C@@H]3C1:

conformer: shape | ΔE (kcal/mol)
- 1: C3 on C4 equatorial; C10 on C9 axial; C13 on C9 equatorial | 0.00
- 2: C3 on C4 equatorial; C10 on C9 axial; C13 on C9 equatorial | 2.85
- 3: differs in other angles | 7.48

C1CC[C@@H]2NCCC[C@@]23CCO[C@@H]3C1:

- 1: C3 on C4 axial; C10 on C9 axial; C13 on C9 equatorial | 0.00
- 2: C3 on C4 axial; C10 on C9 axial; C13 on C9 equatorial | 1.59
- 3: differs in other angles | 5.93
- 4: differs in other angles | 6.98

COC(=O)[C@]1([C@H](O)S)CCC[C@H](O)[C@H]1NC(=O)CO:

- 1: C1-O2-C3-O4 -2°; O2-C3-C5-C6 172°; C3-C5-C6-O7 52°; C5-C6-O7-H24 -62°; C5-C6-S8-H25 177°; C3 on C5 equatorial; C6 on C5 axial; O13 on C12 equatorial; N15 on C14 equatorial; hydrogen bond O7-H···O4 1.90 Å; hydrogen bond O13-H···O17 2.05 Å; hydrogen bond N15-H···O7 2.04 Å; hydrogen bond O19-H···O17 2.00 Å | 0.00
- 2: C1-O2-C3-O4 -1°; O2-C3-C5-C6 -159°; C3-C5-C6-O7 59°; C5-C6-O7-H24 -156°; C5-C6-S8-H25 56°; C3 on C5 equatorial; C6 on C5 axial; O13 on C12 equatorial; N15 on C14 equatorial; hydrogen bond O13-H···O17 1.97 Å; hydrogen bond N15-H···O7 1.98 Å | 2.54
- 3: C1-O2-C3-O4 -3°; O2-C3-C5-C6 180°; C3-C5-C6-O7 59°; C5-C6-O7-H24 -67°; C5-C6-S8-H25 59°; C3 on C5 equatorial; C6 on C5 axial; O13 on C12 equatorial; N15 on C14 equatorial; hydrogen bond O7-H···O4 2.07 Å; hydrogen bond N15-H···O7 2.12 Å; hydrogen bond O19-H···O17 1.95 Å | 3.88
- 4: C1-O2-C3-O4 -2°; O2-C3-C5-C6 -95°; C3-C5-C6-O7 -169°; C5-C6-O7-H24 -177°; C5-C6-S8-H25 61°; C3 on C5 axial; C6 on C5 equatorial; O13 on C12 axial; N15 on C14 axial; hydrogen bond N15-H···O19 2.13 Å; hydrogen bond O19-H···O7 2.25 Å | 4.48
- 5: C1-O2-C3-O4 -9°; O2-C3-C5-C6 180°; C3-C5-C6-O7 51°; C5-C6-O7-H24 -61°; C5-C6-S8-H25 61°; hydrogen bond O7-H···O4 1.90 Å; hydrogen bond N15-H···O19 2.14 Å; hydrogen bond O19-H···O7 2.07 Å | 6.34